Calculated geometry (isolated molecules, Å, at the energy minimum):

CS(=O)(=O)CO[SiH2]O, C2H8O4SSi

16
C2H8O4SSi
C 0.2718 2.0725 0.3553
S 0.4289 0.9241 -0.9712
O 1.3318 1.4414 -1.9540
O -0.8984 0.5176 -1.3606
C 1.2144 -0.4997 -0.2110
O 0.4637 -0.9970 0.8446
Si -0.8872 -1.9433 0.6643
O -2.2537 -1.0762 0.5732
H 1.2631 2.3705 0.6840
H -0.2936 1.6039 1.1559
H -0.2683 2.9244 -0.0509
H 1.3323 -1.2040 -1.0408
H 2.1947 -0.1795 0.1394
H -0.6478 -2.7517 -0.5457
H -0.9782 -2.7392 1.8875
H -2.2734 -0.4637 -0.1700

Rotational constants (GHz): 2.827, 0.978, 0.902

CC[C@H]1CNC[C@@H]1[Si](C)(C)[C@H](C#N)C(=O)CCOc1nnco1, C15H24N4O3Si

47
C15H24N4O3Si
C -1.2509 0.1367 2.6486
C 0.1679 0.4151 3.1242
C 1.0036 1.2237 2.1346
C 2.4120 1.4971 2.6733
N 3.1606 0.3302 2.2214
C 2.8092 0.2123 0.8095
C 1.2842 0.4390 0.8115
Si 0.6405 1.3256 -0.6964
C 1.4211 3.0017 -0.9237
C -1.2126 1.4630 -0.7126
C 1.2061 0.2974 -2.2499
C 0.5759 0.8663 -3.4266
N 0.0295 1.3334 -4.3350
C 0.9083 -1.1696 -2.0543
O 1.7254 -1.8974 -1.5330
C -0.4558 -1.6719 -2.4593
C -0.7336 -3.0177 -1.8216
O -2.1222 -3.3853 -1.9833
C -2.9346 -2.7533 -1.1704
N -2.6826 -1.8490 -0.2824
N -3.9333 -1.5445 0.2892
C -4.7855 -2.2875 -0.3139
O -4.2319 -3.0926 -1.2651
H -1.8114 -0.4155 3.4015
H -1.2738 -0.4539 1.7330
H -1.7868 1.0672 2.4545
H 0.1275 0.9657 4.0677
H 0.6930 -0.5211 3.3263
H 0.4893 2.1730 1.9491
H 2.8004 2.4336 2.2455
H 2.4318 1.5794 3.7597
H 4.1568 0.4434 2.3536
H 3.3169 0.9798 0.2024
H 3.0752 -0.7632 0.4095
H 0.7911 -0.5349 0.8787
H 1.0521 3.4701 -1.8374
H 1.1661 3.6555 -0.0880
H 2.5078 2.9453 -0.9859
H -1.5295 2.1824 0.0448
H -1.5643 1.8246 -1.6805
H -1.7043 0.5161 -0.4869
H 2.2892 0.4165 -2.3084
H -1.2060 -0.9411 -2.1549
H -0.4993 -1.7300 -3.5490
H -0.4970 -3.0002 -0.7604
H -0.1795 -3.8170 -2.2993
H -5.8464 -2.3485 -0.1606

Rotational constants (GHz): 0.310, 0.175, 0.143

C#CC[P@](CC[C@H]1C[C@H](C(C)=O)S1)c1cccc([N+](=O)[O-])c1, C16H18NO3PS

40
C16H18NO3PS
C 1.3621 -0.2337 3.7905
C 1.4272 0.8655 3.2976
C 1.5007 2.1574 2.6358
P 1.3298 2.1068 0.7765
C -0.2121 1.1163 0.6359
C -0.5191 0.7239 -0.8086
C -1.8418 -0.0024 -0.8929
C -3.1145 0.8204 -0.6346
C -3.9408 0.2139 -1.7713
C -4.7880 -0.9722 -1.3633
C -5.6080 -1.6045 -2.4549
O -4.7877 -1.3830 -0.2236
S -2.4153 -0.4191 -2.5973
C 2.6235 0.8743 0.3809
C 3.8566 1.3596 -0.0652
C 4.9108 0.4983 -0.3542
C 4.7470 -0.8732 -0.2181
C 3.5151 -1.3427 0.2122
N 3.3260 -2.7934 0.3619
O 2.2351 -3.1858 0.7487
O 4.2722 -3.5179 0.0919
C 2.4558 -0.5048 0.5158
H 1.3093 -1.1938 4.2420
H 0.7125 2.8194 2.9996
H 2.4520 2.6444 2.8535
H -1.0093 1.7598 1.0204
H -0.1789 0.2368 1.2831
H -0.5560 1.6122 -1.4437
H 0.2754 0.0842 -1.2003
H -1.8249 -0.9118 -0.2921
H -2.9216 1.8754 -0.8292
H -3.5584 0.6937 0.3507
H -4.5065 0.9025 -2.3968
H -6.0392 -2.5360 -2.1033
H -4.9942 -1.7827 -3.3372
H -6.4067 -0.9185 -2.7412
H 3.9869 2.4270 -0.1914
H 5.8562 0.8944 -0.6952
H 5.5383 -1.5710 -0.4407
H 1.5303 -0.9395 0.8581

Rotational constants (GHz): 0.345, 0.119, 0.107

C#CC[P@](CC[C@H]1C[C@@H](C(C)=O)S1)c1cccc([N+](=O)[O-])c1, C16H18NO3PS

40
C16H18NO3PS
C 0.7324 -4.2753 -3.6706
C 0.6205 -3.0809 -3.5483
C 0.5192 -1.6438 -3.3410
P 1.6598 -1.1033 -1.9696
C 0.8019 -1.9345 -0.5642
C 1.1999 -1.3461 0.7832
C 0.3943 -1.9117 1.9364
C 0.4675 -1.0791 3.2316
C -0.9466 -0.4859 3.1770
C -1.0603 0.9458 2.6968
C -2.4096 1.5822 2.8720
O -0.1225 1.5193 2.1830
S -1.4249 -1.6159 1.7965
C 1.0483 0.6150 -1.7676
C 1.8964 1.6621 -2.1364
C 1.5210 2.9919 -1.9615
C 0.2957 3.3008 -1.3889
C -0.5380 2.2522 -1.0316
N -1.8274 2.5574 -0.4022
O -2.0453 3.7165 -0.0809
O -2.6089 1.6316 -0.2315
C -0.1966 0.9246 -1.2162
H 0.8179 -5.3256 -3.7989
H 0.8074 -1.1089 -4.2465
H -0.5081 -1.3655 -3.0968
H -0.2830 -1.8684 -0.6925
H 1.0650 -2.9930 -0.6218
H 1.0673 -0.2628 0.7816
H 2.2598 -1.5373 0.9799
H 0.5956 -2.9729 2.0732
H 1.2450 -0.3169 3.2050
H 0.5959 -1.7024 4.1129
H -1.5604 -0.6455 4.0611
H -2.4346 2.5626 2.4067
H -2.6244 1.6694 3.9384
H -3.1789 0.9483 2.4306
H 2.8694 1.4292 -2.5496
H 2.1927 3.7866 -2.2514
H -0.0136 4.3178 -1.2080
H -0.8896 0.1623 -0.8899

Rotational constants (GHz): 0.292, 0.216, 0.152

C#CC[P@](CC[C@@H]1C[C@H](C(C)=O)S1)c1cccc([N+](=O)[O-])c1, C16H18NO3PS

40
C16H18NO3PS
C -5.1149 1.4989 -0.5559
C -4.0073 1.9473 -0.3937
C -2.6484 2.4433 -0.2359
P -1.5729 1.8188 -1.6296
C -1.7768 0.0003 -1.3993
C -1.5482 -0.5514 0.0007
C -1.5055 -2.0670 0.0364
C -0.9172 -2.6567 1.3333
C 0.4271 -3.1212 0.7579
C 1.6252 -2.2416 1.0472
C 2.9601 -2.8290 0.6886
O 1.4975 -1.1302 1.5176
S -0.1435 -2.8059 -0.9707
C 0.0665 2.0739 -0.8537
C 0.3488 3.2238 -0.1087
C 1.6016 3.4260 0.4622
C 2.6064 2.4815 0.3058
C 2.3211 1.3597 -0.4548
N 3.3618 0.3403 -0.6278
O 3.1437 -0.5654 -1.4204
O 4.3851 0.4520 0.0317
C 1.0880 1.1406 -1.0430
H -6.0994 1.1244 -0.6883
H -2.6525 3.5329 -0.2736
H -2.2410 2.1402 0.7298
H -1.0927 -0.4747 -2.1089
H -2.7862 -0.2282 -1.7495
H -2.3559 -0.2286 0.6653
H -0.6129 -0.1753 0.4179
H -2.4653 -2.4917 -0.2535
H -0.8036 -1.9179 2.1254
H -1.4980 -3.4997 1.6998
H 0.6724 -4.1693 0.9160
H 2.9426 -3.1915 -0.3397
H 3.1528 -3.6852 1.3375
H 3.7485 -2.0919 0.8029
H -0.4163 3.9740 0.0403
H 1.7907 4.3188 1.0405
H 3.5800 2.5961 0.7543
H 0.9388 0.2297 -1.6039

Rotational constants (GHz): 0.309, 0.222, 0.148

C=C(C)CO/C=C\c1ccc(OC)cc1, C13H16O2

31
C13H16O2
C 2.1484 3.0222 2.9783
C 2.1016 2.2442 1.8961
C 2.4023 0.7774 1.9200
C 1.7340 2.8168 0.5578
O 0.6937 2.0673 -0.0705
C -0.5120 2.1860 0.5481
C -1.4982 1.2874 0.4333
C -1.5056 0.0071 -0.2708
C -0.4582 -0.4598 -1.0687
C -0.5214 -1.7039 -1.6938
C -1.6459 -2.5072 -1.5328
O -1.8051 -3.7355 -2.0966
C -0.7487 -4.2062 -2.9086
C -2.7072 -2.0548 -0.7477
C -2.6319 -0.8202 -0.1330
H 2.4378 2.6271 3.9423
H 1.9038 4.0746 2.9236
H 1.5299 0.2056 1.6013
H 2.6900 0.4529 2.9172
H 3.2108 0.5387 1.2264
H 1.4342 3.8638 0.6532
H 2.5750 2.7537 -0.1320
H -0.6444 3.0850 1.1397
H -2.4113 1.5495 0.9519
H 0.4174 0.1536 -1.2097
H 0.3098 -2.0256 -2.3021
H 0.1763 -4.3037 -2.3373
H -1.0577 -5.1831 -3.2653
H -0.5795 -3.5443 -3.7598
H -3.5763 -2.6868 -0.6344
H -3.4616 -0.4815 0.4740

Rotational constants (GHz): 1.333, 0.252, 0.232